**Calculated isomers (gas phase, 298.15 K)**

**C7H10FN3OS (±1 kJ/mol)**

isomer: enthalpy above the lowest of these (kJ/mol)
NN[C@@H]1OCc2csc(N)c2[C@@H]1F: 0.0
NN[C@@H]1OCc2csc(N)c2[C@H]1F: 2.3

**C9H7N (±1.9 kJ/mol)**

N#C/C=C/c1ccccc1: 0.0
C=Cc1ccccc1C#N: 2.9
C=Cc1cccc(C#N)c1: 3.5
C#Cc1cccc(C=C)n1: 160.2
C#Cc1cncc(C=C)c1: 165.1

**C11H15NO2 (±1 kJ/mol)**

CO[C@@H]1Nc2ccccc2[C@H]1CCO: 0.0
CO[C@@H]1Nc2ccccc2[C@@H]1CCO: 5.0

**C11H11N3 (±3 kJ/mol)**

c1cnc2nc3c(nc2c1)CCCC3: 0.0
c1ccc2nc3c(nc2c1)CCNC3: 23.1
c1ccc(CNc2ccncn2)cc1: 26.3
c1ncc2cc3c(cc2n1)CNCC3: 27.9
c1ccc(CCc2cncnc2)nc1: 49.7
C(=N\Cc1cnc[nH]1)/c1ccccc1: 76.7
CN(c1ccccc1)c1cnccn1: 80.6
C#Cc1cnc2c(n1)NC[C@@H](C=C)C2: 244.9